**Calculated reaction enthalpies from bond strengths (isolated molecules, 298.15 K, bond dissociation enthalpies in kcal/mol, machine-learned potential, ±0.5 kcal/mol)**

CC(=O)C=C(O)OC(F)(F)F + [H][H] → CC(=O)C=C(O)O + FC(F)F; broken O-C in CC(=O)C=C(O)OC(F)(F)F 73.6, H-H in [H][H] 104.1; formed O-H in CC(=O)C=C(O)O 84.3, C-H in FC(F)F 106.6; ΔH 177.7 - 190.9 = -13.2 kcal/mol